Bonds broken and formed (computed, gas phase, 298.15 K, bond dissociation enthalpies in kcal/mol, machine-learned potential, ±0.5 kcal/mol):

CP(C)C(Cl)CO + methane (C) -> ethane (CC) + CPC(Cl)CO: ΔH 9.4 kcal/mol
  broken: C-P in CP(C)C(Cl)CO 75.3, C-H in methane (C) 104.7
  formed: C-C in ethane (CC) 90.0, P-H in CPC(Cl)CO 80.6

NCOC(=O)C(N)N + hydrogen peroxide (OO) -> NCOO + NC(N)C(=O)O: ΔH -4.6 kcal/mol
  broken: O-C in NCOC(=O)C(N)N 99.9, O-O in hydrogen peroxide (OO) 50.1
  formed: O-O in NCOO 45.0, C-O in NC(N)C(=O)O 109.6

CC(=O)CC=CP + water (O) -> acetic acid (CC(=O)O) + CC=CP: ΔH -9.5 kcal/mol
  broken: C-C in CC(=O)CC=CP 67.1, O-H in water (O) 118.6
  formed: C-O in acetic acid (CC(=O)O) 109.3, C-H in CC=CP 85.9